**Bond dissociation enthalpies (calculated, gas phase, 298.15 K, machine-learned potential, ±0.5 kcal/mol)**

CC(=O)c1cccc(C(C)=O)c1

{"bond": "C-H", "radicals_formed": "CC(=O)c1c[c]cc(C(C)=O)c1 + [H]", "bond_dissociation_enthalpy_kcal_per_mol": 113.0}
{"bond": "C-H", "radicals_formed": "CC(=O)c1[c]ccc(C(C)=O)c1 + [H]", "bond_dissociation_enthalpy_kcal_per_mol": 112.0}
{"bond": "C-H", "radicals_formed": "CC(=O)c1[c]c(C(C)=O)ccc1 + [H]", "bond_dissociation_enthalpy_kcal_per_mol": 111.4}
{"bond": "C-C", "radicals_formed": "C[C]=O + CC(=O)c1c[c]ccc1", "bond_dissociation_enthalpy_kcal_per_mol": 98.0}
{"bond": "C-H", "radicals_formed": "[CH2]C(=O)c1cccc(C(C)=O)c1 + [H]", "bond_dissociation_enthalpy_kcal_per_mol": 96.7}
{"bond": "C-C", "radicals_formed": "[CH3] + CC(=O)c1cccc([C]=O)c1", "bond_dissociation_enthalpy_kcal_per_mol": 85.4}

CC(=O)c1cccc(CO)c1

{"bond": "C-H", "radicals_formed": "CC(=O)c1cc[c]c(CO)c1 + [H]", "bond_dissociation_enthalpy_kcal_per_mol": 112.8}
{"bond": "C-H", "radicals_formed": "CC(=O)c1c[c]cc(CO)c1 + [H]", "bond_dissociation_enthalpy_kcal_per_mol": 112.7}
{"bond": "C-H", "radicals_formed": "CC(=O)c1[c]c(CO)ccc1 + [H]", "bond_dissociation_enthalpy_kcal_per_mol": 112.4}
{"bond": "C-H", "radicals_formed": "CC(=O)c1[c]ccc(CO)c1 + [H]", "bond_dissociation_enthalpy_kcal_per_mol": 112.0}
{"bond": "O-H", "radicals_formed": "CC(=O)c1cccc(C[O])c1 + [H]", "bond_dissociation_enthalpy_kcal_per_mol": 105.0}
{"bond": "C-C", "radicals_formed": "CC(=O)c1c[c]ccc1 + [CH2]O", "bond_dissociation_enthalpy_kcal_per_mol": 99.2}
{"bond": "C-C", "radicals_formed": "C[C]=O + OCc1c[c]ccc1", "bond_dissociation_enthalpy_kcal_per_mol": 97.7}
{"bond": "C-H", "radicals_formed": "[CH2]C(=O)c1cccc(CO)c1 + [H]", "bond_dissociation_enthalpy_kcal_per_mol": 96.6}
{"bond": "C-C", "radicals_formed": "[CH3] + O=[C]c1cccc(CO)c1", "bond_dissociation_enthalpy_kcal_per_mol": 85.0}
{"bond": "C-H", "radicals_formed": "CC(=O)c1cccc([CH]O)c1 + [H]", "bond_dissociation_enthalpy_kcal_per_mol": 83.0}
{"bond": "C-O", "radicals_formed": "[CH2]c1cccc(C(C)=O)c1 + [OH]", "bond_dissociation_enthalpy_kcal_per_mol": 81.5}

CC(=O)c1cccc(S(C)(=O)=O)c1

{"bond": "C-H", "radicals_formed": "CC(=O)c1cc[c]c(S(C)(=O)=O)c1 + [H]", "bond_dissociation_enthalpy_kcal_per_mol": 114.5}
{"bond": "C-H", "radicals_formed": "CC(=O)c1[c]c(S(C)(=O)=O)ccc1 + [H]", "bond_dissociation_enthalpy_kcal_per_mol": 113.6}
{"bond": "C-H", "radicals_formed": "CC(=O)c1c[c]cc(S(C)(=O)=O)c1 + [H]", "bond_dissociation_enthalpy_kcal_per_mol": 113.3}
{"bond": "C-H", "radicals_formed": "CC(=O)c1[c]ccc(S(C)(=O)=O)c1 + [H]", "bond_dissociation_enthalpy_kcal_per_mol": 112.9}
{"bond": "C-H", "radicals_formed": "[CH2]S(=O)(=O)c1cccc(C(C)=O)c1 + [H]", "bond_dissociation_enthalpy_kcal_per_mol": 104.3}
{"bond": "C-C", "radicals_formed": "C[C]=O + CS(=O)(=O)c1c[c]ccc1", "bond_dissociation_enthalpy_kcal_per_mol": 97.9}
{"bond": "C-H", "radicals_formed": "[CH2]C(=O)c1cccc(S(C)(=O)=O)c1 + [H]", "bond_dissociation_enthalpy_kcal_per_mol": 96.5}
{"bond": "C-C", "radicals_formed": "[CH3] + CS(=O)(=O)c1cccc([C]=O)c1", "bond_dissociation_enthalpy_kcal_per_mol": 86.2}
{"bond": "C-S", "radicals_formed": "CC(=O)c1c[c]ccc1 + C[S](=O)=O", "bond_dissociation_enthalpy_kcal_per_mol": 82.6}
{"bond": "C-S", "radicals_formed": "CC(=O)c1cccc([S](=O)=O)c1 + [CH3]", "bond_dissociation_enthalpy_kcal_per_mol": 72.0}

CC(C)(C)c1cccc(Br)c1

{"bond": "C-H", "radicals_formed": "CC(C)(C)c1cc[c]c(Br)c1 + [H]", "bond_dissociation_enthalpy_kcal_per_mol": 114.3}
{"bond": "C-H", "radicals_formed": "CC(C)(C)c1[c]c(Br)ccc1 + [H]", "bond_dissociation_enthalpy_kcal_per_mol": 112.6}
{"bond": "C-H", "radicals_formed": "CC(C)(C)c1c[c]cc(Br)c1 + [H]", "bond_dissociation_enthalpy_kcal_per_mol": 112.4}
{"bond": "C-H", "radicals_formed": "CC(C)(C)c1[c]ccc(Br)c1 + [H]", "bond_dissociation_enthalpy_kcal_per_mol": 112.0}
{"bond": "C-H", "radicals_formed": "[CH2]C(C)(C)c1cccc(Br)c1 + [H]", "bond_dissociation_enthalpy_kcal_per_mol": 102.4}
{"bond": "C-C", "radicals_formed": "C[C](C)C + Brc1c[c]ccc1", "bond_dissociation_enthalpy_kcal_per_mol": 98.7}
{"bond": "C-Br", "radicals_formed": "CC(C)(C)c1c[c]ccc1 + [Br]", "bond_dissociation_enthalpy_kcal_per_mol": 82.2}
{"bond": "C-C", "radicals_formed": "[CH3] + C[C](C)c1cccc(Br)c1", "bond_dissociation_enthalpy_kcal_per_mol": 76.0}

CC(C)(C)c1cccc(C#N)c1

{"bond": "C-C", "radicals_formed": "CC(C)(C)c1c[c]ccc1 + [C]#N", "bond_dissociation_enthalpy_kcal_per_mol": 134.0}
{"bond": "C-H", "radicals_formed": "CC(C)(C)c1cc[c]c(C#N)c1 + [H]", "bond_dissociation_enthalpy_kcal_per_mol": 114.8}
{"bond": "C-H", "radicals_formed": "CC(C)(C)c1[c]c(C#N)ccc1 + [H]", "bond_dissociation_enthalpy_kcal_per_mol": 113.1}
{"bond": "C-H", "radicals_formed": "CC(C)(C)c1c[c]cc(C#N)c1 + [H]", "bond_dissociation_enthalpy_kcal_per_mol": 113.1}
{"bond": "C-H", "radicals_formed": "CC(C)(C)c1[c]ccc(C#N)c1 + [H]", "bond_dissociation_enthalpy_kcal_per_mol": 111.7}
{"bond": "C-H", "radicals_formed": "[CH2]C(C)(C)c1cccc(C#N)c1 + [H]", "bond_dissociation_enthalpy_kcal_per_mol": 102.2}
{"bond": "C-C", "radicals_formed": "C[C](C)C + N#Cc1c[c]ccc1", "bond_dissociation_enthalpy_kcal_per_mol": 99.6}
{"bond": "C-C", "radicals_formed": "[CH3] + C[C](C)c1cccc(C#N)c1", "bond_dissociation_enthalpy_kcal_per_mol": 76.1}

CC(C)(C)c1cccc(CN)c1

{"bond": "C-H", "radicals_formed": "CC(C)(C)c1cc[c]c(CN)c1 + [H]", "bond_dissociation_enthalpy_kcal_per_mol": 112.7}
{"bond": "C-H", "radicals_formed": "CC(C)(C)c1c[c]cc(CN)c1 + [H]", "bond_dissociation_enthalpy_kcal_per_mol": 112.2}
{"bond": "C-H", "radicals_formed": "CC(C)(C)c1[c]ccc(CN)c1 + [H]", "bond_dissociation_enthalpy_kcal_per_mol": 111.4}
{"bond": "C-H", "radicals_formed": "CC(C)(C)c1[c]c(CN)ccc1 + [H]", "bond_dissociation_enthalpy_kcal_per_mol": 111.1}
{"bond": "C-H", "radicals_formed": "[CH2]C(C)(C)c1cccc(CN)c1 + [H]", "bond_dissociation_enthalpy_kcal_per_mol": 102.3}
{"bond": "N-H", "radicals_formed": "CC(C)(C)c1cccc(C[NH])c1 + [H]", "bond_dissociation_enthalpy_kcal_per_mol": 100.4}
{"bond": "C-C", "radicals_formed": "C[C](C)C + NCc1c[c]ccc1", "bond_dissociation_enthalpy_kcal_per_mol": 98.1}
{"bond": "C-C", "radicals_formed": "CC(C)(C)c1c[c]ccc1 + [CH2]N", "bond_dissociation_enthalpy_kcal_per_mol": 94.9}
{"bond": "C-H", "radicals_formed": "CC(C)(C)c1cccc([CH]N)c1 + [H]", "bond_dissociation_enthalpy_kcal_per_mol": 80.3}
{"bond": "C-C", "radicals_formed": "[CH3] + C[C](C)c1cccc(CN)c1", "bond_dissociation_enthalpy_kcal_per_mol": 76.0}
{"bond": "C-N", "radicals_formed": "[CH2]c1cccc(C(C)(C)C)c1 + [NH2]", "bond_dissociation_enthalpy_kcal_per_mol": 73.0}

CC(C)c1cccc(C(C)C)c1

{"bond": "C-H", "radicals_formed": "CC(C)c1[c]ccc(C(C)C)c1 + [H]", "bond_dissociation_enthalpy_kcal_per_mol": 112.3}
{"bond": "C-H", "radicals_formed": "CC(C)c1c[c]cc(C(C)C)c1 + [H]", "bond_dissociation_enthalpy_kcal_per_mol": 112.3}
{"bond": "C-H", "radicals_formed": "CC(C)c1[c]c(C(C)C)ccc1 + [H]", "bond_dissociation_enthalpy_kcal_per_mol": 111.2}
{"bond": "C-H", "radicals_formed": "[CH2]C(C)c1cccc(C(C)C)c1 + [H]", "bond_dissociation_enthalpy_kcal_per_mol": 101.5}
{"bond": "C-C", "radicals_formed": "C[CH]C + CC(C)c1c[c]ccc1", "bond_dissociation_enthalpy_kcal_per_mol": 100.5}
{"bond": "C-H", "radicals_formed": "C[C](C)c1cccc(C(C)C)c1 + [H]", "bond_dissociation_enthalpy_kcal_per_mol": 86.9}
{"bond": "C-C", "radicals_formed": "[CH3] + C[CH]c1cccc(C(C)C)c1", "bond_dissociation_enthalpy_kcal_per_mol": 76.5}

CC(C)c1cccc(CO)c1

{"bond": "C-H", "radicals_formed": "CC(C)c1cc[c]c(CO)c1 + [H]", "bond_dissociation_enthalpy_kcal_per_mol": 113.0}
{"bond": "C-H", "radicals_formed": "CC(C)c1[c]c(CO)ccc1 + [H]", "bond_dissociation_enthalpy_kcal_per_mol": 112.6}
{"bond": "C-H", "radicals_formed": "CC(C)c1c[c]cc(CO)c1 + [H]", "bond_dissociation_enthalpy_kcal_per_mol": 112.4}
{"bond": "C-H", "radicals_formed": "CC(C)c1[c]ccc(CO)c1 + [H]", "bond_dissociation_enthalpy_kcal_per_mol": 112.2}
{"bond": "O-H", "radicals_formed": "CC(C)c1cccc(C[O])c1 + [H]", "bond_dissociation_enthalpy_kcal_per_mol": 105.0}
{"bond": "C-H", "radicals_formed": "[CH2]C(C)c1cccc(CO)c1 + [H]", "bond_dissociation_enthalpy_kcal_per_mol": 101.6}
{"bond": "C-C", "radicals_formed": "C[CH]C + OCc1c[c]ccc1", "bond_dissociation_enthalpy_kcal_per_mol": 100.6}
{"bond": "C-C", "radicals_formed": "CC(C)c1c[c]ccc1 + [CH2]O", "bond_dissociation_enthalpy_kcal_per_mol": 98.9}
{"bond": "C-H", "radicals_formed": "C[C](C)c1cccc(CO)c1 + [H]", "bond_dissociation_enthalpy_kcal_per_mol": 87.0}
{"bond": "C-H", "radicals_formed": "CC(C)c1cccc([CH]O)c1 + [H]", "bond_dissociation_enthalpy_kcal_per_mol": 83.3}
{"bond": "C-O", "radicals_formed": "[CH2]c1cccc(C(C)C)c1 + [OH]", "bond_dissociation_enthalpy_kcal_per_mol": 81.3}
{"bond": "C-C", "radicals_formed": "[CH3] + C[CH]c1cccc(CO)c1", "bond_dissociation_enthalpy_kcal_per_mol": 76.4}